**Reaction thermochemistry, calculated (isolated molecules, 298.15 K, ±0.04 eV)**

reaction                                                                                                                type                                             ΔH (eV)  Gibbs energy of reaction (eV)
CN(C[Si](C)(C)C)C(=O)CN + methane (C) = ethylamine (CCN) + CN(C=O)C[Si](C)(C)C                                          exchange of groups with methane                  0.281    0.211
CN(C[Si](C)(C)C)C(=O)CN + chlorine (ClCl) = CN(C(=O)CN)C(Cl)[Si](C)(C)C + hydrogen chloride (Cl)                        chlorination of a saturated carbon               -1.376   -1.340
CN(Cc1ccc(Cl)cc1)C(=O)CBr + chlorine (ClCl) = CN(Cc1ccc(Cl)cc1)C(=O)C(Cl)Br + hydrogen chloride (Cl)                    chlorination of a saturated carbon               -1.023   -0.991
CN(Cc1ccc(Cl)cc1)C(=O)CBr + chlorine (ClCl) = CN(Cc1ccc(Cl)cc1Cl)C(=O)CBr + hydrogen chloride (Cl)                      chlorination of the aromatic ring                -1.251   -1.211
CN(Cc1ccc(F)cc1)C(=O)CF + nitric acid (O[N+](=O)[O-]) = CN(Cc1ccc(F)cc1[N+](=O)[O-])C(=O)CF + water (O)                 nitration of the aromatic ring with nitric acid  -1.141   -1.061
CN(Cc1ccc(F)cc1)C(=O)CF + chlorine (ClCl) = CN(Cc1ccc(F)c(Cl)c1)C(=O)CF + hydrogen chloride (Cl)                        chlorination of the aromatic ring                -1.157   -1.124
CN(Cc1ccc(F)cc1)C(=O)C[SiH3] + chlorine (ClCl) = CN(Cc1ccc(F)c(Cl)c1)C(=O)C[SiH3] + hydrogen chloride (Cl)              chlorination of the aromatic ring                -1.154   -1.130
CN(Cc1ccc(F)cc1)C(=O)C[SiH3] + water (O) = CNCc1ccc(F)cc1 + O=C(O)C[SiH3]                                               hydrolysis of the C(=O)-N bond                   0.316    0.225
CN(Cc1ccc(N)cc1)C(=O)CCl + nitric acid (O[N+](=O)[O-]) = CN(Cc1ccc(N)cc1[N+](=O)[O-])C(=O)CCl + water (O)               nitration of the aromatic ring with nitric acid  -1.226   -1.127
CN(Cc1ccc(N)cc1)C(=O)CCl + methane (C) = CC(=O)N(C)Cc1ccc(N)cc1 + chloromethane (CCl)                                   exchange of groups with methane                  0.035    -0.049
CN(Cc1ccc(N)cc1)C(=O)CN + nitric acid (O[N+](=O)[O-]) = CN(Cc1ccc(N)cc1[N+](=O)[O-])C(=O)CN + water (O)                 nitration of the aromatic ring with nitric acid  -1.241   -1.155
CN(Cc1ccc(N)cc1)C(=O)CN + methane (C) = ethylamine (CCN) + CN(C=O)Cc1ccc(N)cc1                                          exchange of groups with methane                  0.284    0.210
CN(Cc1ccc(N)cc1)C(=O)C[N+](=O)[O-] + 3 hydrogen ([H][H]) = CN(Cc1ccc(N)cc1)C(=O)CN + 2 water (O)                        reduction of the nitro group with hydrogen       -4.650   -4.555
CN(Cc1ccc(N)cc1)C(=O)C[N+](=O)[O-] + chlorine (ClCl) = CN(Cc1ccc(N)c(Cl)c1)C(=O)C[N+](=O)[O-] + hydrogen chloride (Cl)  chlorination of the aromatic ring                -1.283   -1.261
CN(Cc1ccccc1)C(=O)CBr + methane (C) = bromomethane (CBr) + CC(=O)N(C)Cc1ccccc1                                          exchange of groups with methane                  0.045    -0.053
CN(Cc1ccccc1)C(=O)CBr + chlorine (ClCl) = CN(Cc1cccc(Cl)c1)C(=O)CBr + hydrogen chloride (Cl)                            chlorination of the aromatic ring                -1.281   -1.248